Calculated bond dissociation enthalpies (isolated molecules, 298.15 K, some bonds left out, ±1.9 kJ/mol)

CC(=O)SCS(C)(=O)=O

| bond | radicals formed | bond dissociation enthalpy (kJ/mol) |
| --- | --- | --- |
| C-S | [CH2]SC(C)=O + C[S](=O)=O | 270.6 |
| C-S | CC(=O)SC[S](=O)=O + [CH3] (methyl radical) | 306.6 |
| C-S | C[C]=O (acetyl radical) + CS(=O)(=O)C[S] | 320.4 |
| C-S | CC(=O)[S] + [CH2]S(C)(=O)=O | 330.5 |
| C-C | [CH3] (methyl radical) + CS(=O)(=O)CS[C]=O | 358.3 |
| C-H | CC(=O)S[CH]S(C)(=O)=O + [H] (hydrogen atom) | 401.5 |
| C-H | [CH2]C(=O)SCS(C)(=O)=O + [H] (hydrogen atom) | 406.6 |
| C-H | [CH2]S(=O)(=O)CSC(C)=O + [H] (hydrogen atom) | 437.0 |

O=NCCBr

| bond | radicals formed | bond dissociation enthalpy (kJ/mol) |
| --- | --- | --- |
| C-N | [N]=O + [CH2]CBr | 151.9 |
| C-C | [CH2]N=O + [CH2]Br | 246.4 |
| C-Br | [CH2]CN=O + [Br] (bromine atom) | 285.9 |
| C-H | O=N[CH]CBr + [H] (hydrogen atom) | 291.5 |
| C-H | O=NC[CH]Br + [H] (hydrogen atom) | 403.6 |

ONc1cnoc1

| bond | radicals formed | bond dissociation enthalpy (kJ/mol) |
| --- | --- | --- |
| N-O | [OH] (hydroxyl radical) + [NH]c1cnoc1 | 200.6 |
| N-H | O[N]c1cnoc1 + [H] (hydrogen atom) | 305.1 |
| O-H | [O]Nc1cnoc1 + [H] (hydrogen atom) | 309.0 |
| C-N | [NH]O + [c]1cnoc1 | 367.2 |
| C-H | ONc1[c]noc1 + [H] (hydrogen atom) | 491.6 |
| C-H | ONc1[c]onc1 + [H] (hydrogen atom) | 498.3 |

N#CC(N)CN

| bond | radicals formed | bond dissociation enthalpy (kJ/mol) |
| --- | --- | --- |
| C-C | N#C[CH]N + [CH2]N | 288.4 |
| C-N | N#C[CH]CN + [NH2] (amino radical) | 333.0 |
| C-H | N#C[C](N)CN + [H] (hydrogen atom) | 345.8 |
| C-N | [CH2]C(N)C#N + [NH2] (amino radical) | 372.9 |
| C-H | N#CC(N)[CH]N + [H] (hydrogen atom) | 386.4 |
| N-H | N#CC(N)C[NH] + [H] (hydrogen atom) | 423.8 |
| N-H | N#CC([NH])CN + [H] (hydrogen atom) | 434.4 |
| C-C | [C]#N + N[CH]CN | 469.7 |

CS(=O)(=O)CCOO

| bond | radicals formed | bond dissociation enthalpy (kJ/mol) |
| --- | --- | --- |
| O-O | CS(=O)(=O)CC[O] + [OH] (hydroxyl radical) | 189.1 |
| C-O | [CH2]CS(C)(=O)=O + [O]O | 292.8 |
| C-S | [CH3] (methyl radical) + O=[S](=O)CCOO | 301.2 |
| C-S | C[S](=O)=O + [CH2]COO | 307.5 |
| O-H | CS(=O)(=O)CCO[O] + [H] (hydrogen atom) | 364.6 |
| C-H | CS(=O)(=O)[CH]COO + [H] (hydrogen atom) | 417.5 |
| C-H | [CH2]S(=O)(=O)CCOO + [H] (hydrogen atom) | 437.4 |

COCC(=O)OOC

| bond | radicals formed | bond dissociation enthalpy (kJ/mol) |
| --- | --- | --- |
| O-O | COCC([O])=O + C[O] (methoxy radical) | 154.8 |
| C-O | COCC(=O)O[O] + [CH3] (methyl radical) | 311.6 |
| C-O | COC[C]=O + CO[O] | 318.0 |
| C-O | C[O] (methoxy radical) + [CH2]C(=O)OOC | 330.5 |
| C-O | [CH3] (methyl radical) + COOC(=O)C[O] | 357.9 |
| C-H | CO[CH]C(=O)OOC + [H] (hydrogen atom) | 367.1 |
| C-H | [CH2]OCC(=O)OOC + [H] (hydrogen atom) | 409.6 |

CC(=N)OCNC(C)=O

| bond | radicals formed | bond dissociation enthalpy (kJ/mol) |
| --- | --- | --- |
| C-O | CC(=N)[O] + [CH2]NC(C)=O | 327.1 |
| C-C | CC(=N)OCN[C]=O + [CH3] (methyl radical) | 371.0 |
| C-C | [CH3] (methyl radical) + CC(=O)NCO[C]=N | 401.2 |
| C-H | [CH2]C(=N)OCNC(C)=O + [H] (hydrogen atom) | 403.3 |
| C-H | [CH2]C(=O)NCOC(C)=N + [H] (hydrogen atom) | 411.6 |
| C-N | CC(=N)OC[NH] + C[C]=O (acetyl radical) | 414.2 |
| N-H | CC(=[N])OCNC(C)=O + [H] (hydrogen atom) | 414.6 |
| C-N | [CH2]OC(C)=N + CC([NH])=O | 416.7 |
| C-O | C[C]=N + CC(=O)NC[O] | 417.6 |
| C-H | CC(=N)O[CH]NC(C)=O + [H] (hydrogen atom) | 417.9 |
| N-H | CC(=N)OC[N]C(C)=O + [H] (hydrogen atom) | 464.2 |